# Calculated reaction enthalpies from bond strengths (gas phase, 298.15 K, bond dissociation enthalpies in kcal/mol, from a machine-learned potential, ±0.6 kcal/mol)

CC(=O)OCOC(=O)C(N)C(C)C + BrBr → CC(C)Br + CC(=O)OCOC(=O)C(N)Br
Broken: C-C in CC(=O)OCOC(=O)C(N)C(C)C 69.0, Br-Br in BrBr 46.0
Formed: C-Br in CC(C)Br 71.2, C-Br in CC(=O)OCOC(=O)C(N)Br 52.4
ΔH = 115.0 - 123.6 = -8.6 kcal/mol

CSC(C=O)Cc1ccco1 + N → CSN + O=CCCc1ccco1
Broken: S-C in CSC(C=O)Cc1ccco1 65.1, N-H in N 107.2
Formed: S-N in CSN 67.1, C-H in O=CCCc1ccco1 91.6
ΔH = 172.3 - 158.7 = 13.6 kcal/mol